## Computed conformers (isolated molecules, atoms numbered as in the SMILES, hydrogens last, ±0.4 kJ/mol)

### CC#CC/C(=N/O)c1ccc(F)cc1

| conformer | shape | relative energy (kJ/mol) |
| --- | --- | --- |
| 1 | C3-C4-C5-N6 -127°; C5-N6-O7-H20 177°; C4-C5-C8-C9 -142° | 0.0 |
| 2 | C3-C4-C5-N6 -129°; C5-N6-O7-H20 177°; C4-C5-C8-C9 -142° | 0.0 |
| 3 | C3-C4-C5-N6 -127°; C5-N6-O7-H20 176°; C4-C5-C8-C9 35° | 0.0 |
| 4 | C3-C4-C5-N6 -128°; C5-N6-O7-H20 177°; C4-C5-C8-C9 -142° | 0.1 |

### CC#CC/C(=N\O)c1ccc(F)cc1

| conformer | shape | relative energy (kJ/mol) |
| --- | --- | --- |
| 1 | C3-C4-C5-N6 -97°; C5-N6-O7-H20 179°; C4-C5-C8-C9 161° | 0.0 |
| 2 | C3-C4-C5-N6 100°; C5-N6-O7-H20 179°; C4-C5-C8-C9 13° | 0.0 |
| 3 | C3-C4-C5-N6 -100°; C5-N6-O7-H20 -180°; C4-C5-C8-C9 165° | 0.1 |
| 4 | C3-C4-C5-N6 117°; C5-N6-O7-H20 180°; C4-C5-C8-C9 170° | 0.9 |
| 5 | C3-C4-C5-N6 116°; C5-N6-O7-H20 -180°; C4-C5-C8-C9 -8° | 0.9 |

### CC#CC/C(=N/O)c1ccc(N)cc1

| conformer | shape | relative energy (kJ/mol) |
| --- | --- | --- |
| 1 | C3-C4-C5-N6 -126°; C5-N6-O7-H20 177°; C4-C5-C8-C9 28°; C10-C11-N12-H23 158° | 0.0 |
| 2 | C3-C4-C5-N6 126°; C5-N6-O7-H20 -177°; C4-C5-C8-C9 149°; C10-C11-N12-H23 26° | 0.0 |
| 3 | C3-C4-C5-N6 -126°; C5-N6-O7-H20 176°; C4-C5-C8-C9 -151°; C10-C11-N12-H23 -157° | 0.1 |
| 4 | C3-C4-C5-N6 126°; C5-N6-O7-H20 -177°; C4-C5-C8-C9 -31°; C10-C11-N12-H23 -26° | 0.1 |
| 5 | C3-C4-C5-N6 -126°; C5-N6-O7-H20 176°; C4-C5-C8-C9 -148°; C10-C11-N12-H23 -25° | 0.1 |

### CC#CC/C(=N\O)c1ccc(N)cc1

| conformer | shape | relative energy (kJ/mol) |
| --- | --- | --- |
| 1 | C3-C4-C5-N6 -99°; C5-N6-O7-H20 180°; C4-C5-C8-C9 165°; C10-C11-N12-H23 157° | 0.0 |
| 2 | C3-C4-C5-N6 97°; C5-N6-O7-H20 -180°; C4-C5-C8-C9 18°; C10-C11-N12-H23 26° | 0.0 |
| 3 | C3-C4-C5-N6 -98°; C5-N6-O7-H20 -180°; C4-C5-C8-C9 -15°; C10-C11-N12-H23 -25° | 0.0 |
| 4 | C3-C4-C5-N6 -99°; C5-N6-O7-H20 179°; C4-C5-C8-C9 164°; C10-C11-N12-H23 -157° | 0.2 |
| 5 | C3-C4-C5-N6 -98°; C5-N6-O7-H20 180°; C4-C5-C8-C9 -18°; C10-C11-N12-H23 156° | 0.2 |

### CC#CC/C(CC#N)=N\O

| conformer | shape | relative energy (kJ/mol) |
| --- | --- | --- |
| 1 | C3-C4-C5-C6 -13°; C4-C5-C6-C7 -63°; C5-N9-O10-H18 -179° | 0.0 |
| 2 | C3-C4-C5-C6 -36°; C4-C5-C6-C7 -58°; C5-N9-O10-H18 -178° | 0.2 |

### CC#CC/C=N/O

| conformer | shape | relative energy (kJ/mol) |
| --- | --- | --- |
| 1 | C3-C4-C5-N6 -124°; C5-N6-O7-H14 -179° | 0.0 |
| 2 | C3-C4-C5-N6 0°; C5-N6-O7-H14 180° | 6.2 |